# Reaction enthalpies from bond strengths, computed (isolated molecules, 298.15 K, bond dissociation enthalpies in kcal/mol, from a machine-learned potential, ±0.5 kcal/mol)

CN(C)CC(=O)NCF + methane, C → CCN(C)C + O=CNCF
Broken: C-C in CN(C)CC(=O)NCF 82.7, C-H in methane, C 104.7
Formed: C-C in CCN(C)C 81.2, C-H in O=CNCF 94.5
ΔH = 187.4 - 175.7 = 11.7 kcal/mol